Electron affinities of radicals (computed, gas phase, 298.15 K, machine-learned potential, ±2 kJ/mol)

radical: anion | electron affinity (kJ/mol)
[O]B(O)C1=CC(=O)OC1=O: O=C1C=C(B([O-])O)C(=O)O1 | 378